Binding of pairs of molecules, computed (isolated molecules, best geometry found, against the relaxed molecules far apart, ±0.4 kJ/mol):

pair: binding energy (kJ/mol), closest contact
C#CC with c1ccncc1: 14.9, H···N 2.27 Å
Clc1cnc[nH]1 with Fc1ccccc1: 22.5, H···C 2.53 Å
CCC[C@@H]([SiH3])Cl with CC#N: 16.6, H···N 2.58 Å
N=CC=O with CF: 13.1, H···F 2.27 Å

18
C#CC and c1ccncc1, binding energy 14.9 kJ/mol
C 2.1399 0.7886 0.3798
C 2.9322 0.9495 1.2749
C 3.8958 1.1493 2.3525
H 1.4224 0.6421 -0.3991
H 4.1509 0.2013 2.8220
H 4.8116 1.5967 1.9712
H 3.4877 1.8085 3.1162
C -3.1771 -1.0940 -0.9500
C -2.2557 -1.2499 0.0760
C -0.9846 -0.7114 -0.0841
N -0.5951 -0.0515 -1.1779
C -1.4908 0.0891 -2.1586
C -2.7862 -0.4089 -2.0926
H -4.1765 -1.4954 -0.8614
H -2.5104 -1.7741 0.9850
H -0.2431 -0.8076 0.6994
H -1.1547 0.6269 -3.0353
H -3.4664 -0.2592 -2.9179

21
Clc1cnc[nH]1 and Fc1ccccc1, binding energy 22.5 kJ/mol
Cl -2.5757 1.9821 0.0475
C -2.1075 0.9010 -1.1846
C -2.6479 0.6178 -2.4055
N -1.8867 -0.3424 -3.0324
C -0.9146 -0.6219 -2.1971
N -1.0003 0.1076 -1.0532
H -3.5251 1.0451 -2.8556
H -0.1278 -1.3371 -2.3620
H -0.3797 0.0903 -0.2604
F 2.0015 -2.6586 0.4883
C 1.6363 -1.4309 0.8858
C 0.6170 -1.3079 1.8149
C 0.2392 -0.0301 2.2172
C 0.8766 1.0914 1.6925
C 1.8987 0.9355 0.7604
C 2.2872 -0.3352 0.3454
H 0.1363 -2.1944 2.2007
H -0.5610 0.0874 2.9334
H 0.5705 2.0805 1.9989
H 2.3904 1.8035 0.3461
H 3.0727 -0.4836 -0.3803

23
CCC[C@@H]([SiH3])Cl and CC#N, binding energy 16.6 kJ/mol
C -1.5498 -1.2571 -1.4417
C -2.1089 -0.3569 -0.3476
C -1.0390 0.2176 0.5808
C 0.0226 1.0251 -0.1539
Si -0.6027 2.5067 -1.1375
Cl 1.1854 1.7016 1.0627
H -0.9075 -2.0298 -1.0205
H -0.9523 -0.6948 -2.1590
H -2.3544 -1.7400 -1.9943
H -2.8102 -0.9233 0.2673
H -2.6866 0.4559 -0.7952
H -0.5426 -0.5990 1.1102
H -1.5074 0.8558 1.3326
H 0.6310 0.3705 -0.7757
H -1.4134 2.0515 -2.2859
H -1.4359 3.3424 -0.2520
H 0.5487 3.2782 -1.6346
C 3.1718 -1.2632 2.0226
C 2.4355 -1.5730 0.8033
N 1.8482 -1.8172 -0.1615
H 3.0452 -2.0661 2.7437
H 4.2284 -1.1505 1.7954
H 2.7937 -0.3342 2.4407